## Reaction thermochemistry, computed (isolated molecules, 298.15 K, from a machine-learned potential, ±3 kJ/mol)

reaction: heat of reaction (kJ/mol)
CSc1ccc(C(C)C)o1 + ClCl (chlorine) -> CC(C)c1ccc(SCCl)o1 + Cl (hydrogen chloride): -113.0
CSc1ccc(C(C)C)o1 + ClCl (chlorine) -> CSc1cc(Cl)c(C(C)C)o1 + Cl (hydrogen chloride): -107.2
Cc1ccc(C2CN2)cc1 + O[N+](=O)[O-] (nitric acid) -> Cc1ccc(C2CN2)c([N+](=O)[O-])c1 + O (water): -120.0
Cc1ccc(C2CN2)cc1 + O[N+](=O)[O-] (nitric acid) -> Cc1ccc(C2CN2)cc1[N+](=O)[O-] + O (water): -123.0
Clc1ccc(-c2ccon2)cc1 + ClCl (chlorine) -> Clc1ccc(-c2ccon2)c(Cl)c1 + Cl (hydrogen chloride): -111.7
Clc1ccc(-c2ccon2)cc1 + O[N+](=O)[O-] (nitric acid) -> O=[N+]([O-])c1cc(Cl)ccc1-c1ccon1 + O (water): -98.7
CC(C)C1NC(=O)C1c1ccc(N)cc1 + C (methane) -> CC1NC(=O)C1c1ccc(N)cc1 + CCC (propane): 22.1
CC(C)C1NC(=O)C1c1ccc(N)cc1 + ClCl (chlorine) -> CC(C)(Cl)C1NC(=O)C1c1ccc(N)cc1 + Cl (hydrogen chloride): -137.8